Geometry of Clc1ccc(CCCc2ccccc2)cc1, C15H15Cl (calculated, gas phase, Å, at the energy minimum):

31
Clc1ccc(CCCc2ccccc2)cc1 C15H15Cl
Cl -4.380 -2.766 2.234
C -2.791 -2.341 1.688
C -2.607 -1.917 0.381
C -1.326 -1.579 -0.047
C -0.231 -1.659 0.811
C 1.150 -1.274 0.351
C 1.717 -0.067 1.102
C 0.883 1.204 0.931
C 0.769 1.650 -0.503
C -0.471 1.725 -1.136
C -0.574 2.121 -2.467
C 0.569 2.446 -3.187
C 1.812 2.382 -2.565
C 1.909 1.988 -1.236
C -0.449 -2.094 2.119
C -1.719 -2.435 2.566
H -3.451 -1.855 -0.290
H -1.179 -1.243 -1.065
H 1.826 -2.121 0.486
H 1.124 -1.056 -0.718
H 1.789 -0.301 2.166
H 2.736 0.114 0.753
H -0.118 1.037 1.333
H 1.333 2.001 1.526
H -1.364 1.471 -0.579
H -1.545 2.176 -2.938
H 0.493 2.753 -4.220
H 2.707 2.642 -3.115
H 2.881 1.947 -0.761
H 0.387 -2.173 2.803
H -1.881 -2.773 3.579

Rotational constants (GHz): 1.013, 0.223, 0.196